Tautomers (calculated, isolated molecules, 298.15 K, from a machine-learned potential, ±0.3 kcal/mol)

tautomer A,tautomer B,ΔH (A to B) (kcal/mol),ΔG (A to B) (kcal/mol)
C=C(O)C=C(O)S,CC(=O)C=C(O)S,-19.9,-19.9
CC(O)=CC(O)=S,CC(=O)C=C(O)S,2.5,1.5
C=C(O)CC(=O)S,CC(=O)C=C(O)S,-8.2,-8.6
CC(=O)CC(=O)S,CC(=O)C=C(O)S,1.6,2.2